Computed effects of one substituent (gas phase, 298.15 K, from a machine-learned potential, ±0.6 kcal/mol):

Bond dissociation enthalpy:

substituent: molecule; product; bond dissociation enthalpy (kcal/mol)
cyclobutyl: ClCc1cccc(CC2CCC2)c1; ClCc1c[c]ccc1 + [CH2]C1CCC1; 102.8
acetyl: CC(=O)Cc1cccc(CCl)c1; [CH2]C(C)=O + ClCc1c[c]ccc1; 97.3
benzyl: ClCc1cccc(CCc2ccccc2)c1; ClCc1c[c]ccc1 + [CH2]Cc1ccccc1; 105.0
chloro: ClCc1cccc(CCl)c1; [CH2]Cl + ClCc1c[c]ccc1; 100.9
cyano: N#CCc1cccc(CCl)c1; [CH2]C#N + ClCc1c[c]ccc1; 94.8
carboxy: O=C(O)Cc1cccc(CCl)c1; [CH2]C(=O)O + ClCc1c[c]ccc1; 98.2
formyl: O=CCc1cccc(CCl)c1; [CH2]C=O + ClCc1c[c]ccc1; 95.5
H: Cc1cccc(CCl)c1; [CH3] + ClCc1c[c]ccc1; 103.5
oxiranyl: ClCc1cccc(CC2CO2)c1; ClCc1c[c]ccc1 + [CH2]C1CO1; 101.1
methyl: CCc1cccc(CCl)c1; [CH2]C + ClCc1c[c]ccc1; 102.5
vinyl: C=CCc1cccc(CCl)c1; [CH2]C=C + ClCc1c[c]ccc1; 88.5

carboxy: N#Cc1cccc(C(=O)NCC(=O)O)c1; N#Cc1[c]ccc(C(=O)NCC(=O)O)c1 + [H]; 114.8
trifluoromethyl: N#Cc1cccc(C(=O)NCC(F)(F)F)c1; N#Cc1[c]ccc(C(=O)NCC(F)(F)F)c1 + [H]; 114.9
chloro: N#Cc1cccc(C(=O)NCCl)c1; N#Cc1[c]ccc(C(=O)NCCl)c1 + [H]; 114.9
ethyl: CCCNC(=O)c1cccc(C#N)c1; CCCNC(=O)c1cc[c]c(C#N)c1 + [H]; 114.7
hydroxymethyl: N#Cc1cccc(C(=O)NCCO)c1; N#Cc1[c]ccc(C(=O)NCCO)c1 + [H]; 114.7
H: CNC(=O)c1cccc(C#N)c1; CNC(=O)c1cc[c]c(C#N)c1 + [H]; 114.8
fluoro: N#Cc1cccc(C(=O)NCF)c1; N#Cc1[c]ccc(C(=O)NCF)c1 + [H]; 114.9
aminomethyl: N#Cc1cccc(C(=O)NCCN)c1; N#Cc1[c]ccc(C(=O)NCCN)c1 + [H]; 114.6
acetamido: CC(=O)NCNC(=O)c1cccc(C#N)c1; CC(=O)NCNC(=O)c1cc[c]c(C#N)c1 + [H]; 114.8
hydroxy: N#Cc1cccc(C(=O)NCO)c1; N#Cc1[c]ccc(C(=O)NCO)c1 + [H]; 114.8
dimethylamino: CN(C)CNC(=O)c1cccc(C#N)c1; CN(C)CNC(=O)c1cc[c]c(C#N)c1 + [H]; 114.7
methylsulfonyl: CS(=O)(=O)CNC(=O)c1cccc(C#N)c1; CS(=O)(=O)CNC(=O)c1cc[c]c(C#N)c1 + [H]; 114.9
nitro: N#Cc1cccc(C(=O)NC[N+](=O)[O-])c1; N#Cc1[c]ccc(C(=O)NC[N+](=O)[O-])c1 + [H]; 114.9
cyano: N#CCNC(=O)c1cccc(C#N)c1; N#CCNC(=O)c1cc[c]c(C#N)c1 + [H]; 114.9
carbamoyl: N#Cc1cccc(C(=O)NCC(N)=O)c1; N#Cc1[c]ccc(C(=O)NCC(N)=O)c1 + [H]; 114.7
methylthio: CSCNC(=O)c1cccc(C#N)c1; CSCNC(=O)c1cc[c]c(C#N)c1 + [H]; 114.8
methoxycarbonyl: COC(=O)CNC(=O)c1cccc(C#N)c1; COC(=O)CNC(=O)c1cc[c]c(C#N)c1 + [H]; 114.7
ethynyl: C#CCNC(=O)c1cccc(C#N)c1; C#CCNC(=O)c1cc[c]c(C#N)c1 + [H]; 114.8
amino: N#Cc1cccc(C(=O)NCN)c1; N#Cc1[c]ccc(C(=O)NCN)c1 + [H]; 114.8
cyclopropyl: N#Cc1cccc(C(=O)NCC2CC2)c1; N#Cc1[c]ccc(C(=O)NCC2CC2)c1 + [H]; 114.7

Proton affinity:

substituent: molecule; product; proton affinity (kcal/mol)
2-thienyl: COC(=O)OCc1cccs1; C[OH+]C(=O)OCc1cccs1; 179.8
isopropenyl: C=C(C)COC(=O)OC; C=C(C)COC(=O)[OH+]C; 179.2
4-fluorophenyl: COC(=O)OCc1ccc(F)cc1; C[OH+]C(=O)OCc1ccc(F)cc1; 178.7
4-methoxyphenyl: COC(=O)OCc1ccc(OC)cc1; COc1ccc(COC(=O)[OH+]C)cc1; 182.9
hydroxy: COC(=O)OCO; C[OH+]C(=O)OCO; 174.1
trifluoromethyl: COC(=O)OCC(F)(F)F; C[OH+]C(=O)OCC(F)(F)F; 168.5
dimethylphosphino: COC(=O)OCP(C)C; C[OH+]C(=O)OCP(C)C; 178.3
phenyl: COC(=O)OCc1ccccc1; C[OH+]C(=O)OCc1ccccc1; 180.5
dihydroxyboryl: COC(=O)OCB(O)O; C[OH+]C(=O)OCB(O)O; 178.5
trimethylsilyl: COC(=O)OC[Si](C)(C)C; C[OH+]C(=O)OC[Si](C)(C)C; 180.9
nitro: COC(=O)OC[N+](=O)[O-]; C[OH+]C(=O)OC[N+](=O)[O-]; 165.6
mercapto: COC(=O)OCS; C[OH+]C(=O)OCS; 174.1
carboxy: COC(=O)OCC(=O)O; C[OH+]C(=O)OCC(=O)O; 176.0
cyclobutyl: COC(=O)OCC1CCC1; C[OH+]C(=O)OCC1CCC1; 179.6
tert-butyl: COC(=O)OCC(C)(C)C; C[OH+]C(=O)OCC(C)(C)C; 179.5
ethynyl: C#CCOC(=O)OC; C#CCOC(=O)[OH+]C; 175.2
4-nitrophenyl: COC(=O)OCc1ccc([N+](=O)[O-])cc1; C[OH+]C(=O)OCc1ccc([N+](=O)[O-])cc1; 173.8
chloro: COC(=O)OCCl; C[OH+]C(=O)OCCl; 170.0
methyl: CCOC(=O)OC; CCOC(=O)[OH+]C; 177.9
propynyl: CC#CCOC(=O)OC; CC#CCOC(=O)[OH+]C; 178.6